## Computed conformers of C/C=C\N(C)Cc1ccc(C(F)(F)F)cc1 (isolated molecules, atoms numbered as in the SMILES, hydrogens last, ±0.4 kJ/mol)

conformer  shape                                                                      relative energy (kJ/mol)
1          C2-C3-N4-C5 165°; C3-N4-C6-C7 155°; N4-C6-C7-C8 -30°; C9-C10-C11-F12 27°   0.0
2          C2-C3-N4-C5 167°; C3-N4-C6-C7 154°; N4-C6-C7-C8 -26°; C9-C10-C11-F12 -24°  0.0
3          C2-C3-N4-C5 167°; C3-N4-C6-C7 152°; N4-C6-C7-C8 157°; C9-C10-C11-F12 27°   0.1
4          C2-C3-N4-C5 -163°; C3-N4-C6-C7 68°; N4-C6-C7-C8 93°; C9-C10-C11-F12 -81°   2.9